**Conformers of CC(=O)O[C@H]1COC(=O)[C@H]1C(N)=O, computed (isolated molecules, atoms numbered as in the SMILES, hydrogens last, machine-learned potential, ±0.1 kcal/mol)**

conformer: shape, energy above the lowest (kcal/mol)
1: C1-C2-O4-C5 176°; C2-O4-C5-C6 84°; C8-C10-C11-N12 -18°; C10-C11-N12-H21 3°; hydrogen bond N12-H···O9 2.01 Å, 0.00
2: C1-C2-O4-C5 -172°; C2-O4-C5-C6 -72°; C8-C10-C11-N12 -30°; C10-C11-N12-H21 15°; hydrogen bond N12-H···O9 1.96 Å, 2.56
3: C1-C2-O4-C5 -179°; C2-O4-C5-C6 177°; C8-C10-C11-N12 -144°; C10-C11-N12-H21 -179°, 3.34
4: C1-C2-O4-C5 172°; C2-O4-C5-C6 176°; C8-C10-C11-N12 -27°; C10-C11-N12-H21 -171°; hydrogen bond N12-H···O9 2.12 Å, 3.42